## Enthalpies of isomers (calculated, isolated molecules, 298.15 K)

### C10H16O2 (±0.2 kcal/mol)

isomer: relative enthalpy (kcal/mol)
- CC(=O)C[C@@H]1CC[C@@H](C(C)=O)C1: 0.7
- CC(=O)C[C@@H]1CC[C@H](C(C)=O)C1: 0.0

### C10H12O3 (±0.2 kcal/mol)

- COC[C@@H]1O[C@H]1Oc1ccccc1: 0.0
- COC[C@@H]1O[C@@H]1Oc1ccccc1: 0.0

### C8H13NO2S (±0.2 kcal/mol)

- C=C[C@@H](S/C=C/COC)C(N)=O: 1.3
- C=C[C@@H](S/C=C\COC)C(N)=O: 0.0

### C2H6BNO3 (±0.17 kcal/mol)

- OC/N=C\B(O)O: 4.7
- OC/N=C/B(O)O: 0.0

### C6H6N6O4S (±0.7 kcal/mol)

- CS[C@@](O)(OC(=O)c1nnon1)n1nccn1: 49.3
- NC(=O)c1cnc(S(=O)(=O)Nc2cnno2)[nH]1: 0.0

### C8H17FN2 (±0.2 kcal/mol)

- CC(C)N(N)[C@@H]1CCC[C@@H]1F: 1.5
- CC(C)N(N)[C@@H]1CCC[C@H]1F: 0.0

### C17H25BrN2O3 (±0.3 kcal/mol)

- CC(=O)[C@@]1(C=O)CCN[C@@H](/C=C\[C@@]23CCNC[C@]2(Br)OCC3)C1: 6.4
- CC(=O)[C@@]1(C=O)CCN[C@@H](/C=C/[C@]23CCNC[C@]2(Br)OCC3)C1: 5.9
- CC(=O)[C@@]1(C=O)CCN[C@@H](/C=C/[C@]23CCNC[C@@]2(Br)OCC3)C1: 2.6
- CC(=O)[C@@]1(C=O)CCN[C@H](/C=C/[C@@]23CCNC[C@]2(Br)OCC3)C1: 0.0

### C12H19N3O (±0.7 kcal/mol)

- C#C[C@@H]1CC[C@H](C(=O)[C@H]2CCNCN2)NC1: 75.6
- C#C[C@@]12[C@@H]3CCNC[C@H]3C[C@]1(O)NCN2C: 72.5
- c1cnnc(OC[C@@H]2CCCCNCC2)c1: 62.1
- CCO[C@@](C)(c1cncnn1)C1CCCC1: 56.9
- O/N=C/C[C@@H](c1ncc[nH]1)C1CCCCC1: 50.1
- C[C@@H]1CCCCOC[C@H]1Nc1cncnc1: 43.8
- COc1ncc2c(c1N(C)C)CCNCC2: 43.5
- CO[C@@H]1CCCc2ncnc(CN(C)C)c21: 38.8
- CC(C)(C)c1nc(/N=C/[C@@H]2CCCO2)c[nH]1: 33.8
- OCC[C@@H]1CCc2[nH]cnc2[C@H]2CCN[C@@H]12: 23.0
- Cc1cncnc1CNC(=O)CC(C)(C)C: 5.5
- CC(=O)N[C@H]1CC[C@H](Cc2ncc[nH]2)CC1: 0.0